Proton affinities (calculated, isolated molecules, 298.15 K, machine-learned potential, ±0.018 eV):

**C=NC(=O)CF**

ion formed: atom, proton affinity (eV)
C=[NH+]C(=O)CF: N, 8.822
C=NC(=[OH+])CF: O, 8.488

**C=NC(=O)CO**

C=[NH+]C(=O)CO: N, 8.989
C=NC(=[OH+])CO: O, 8.708

**C=NC(=O)COC**

C=[NH+]C(=O)COC: N, 9.215
C=NC(=[OH+])COC: O, 8.940
C=NC(=O)C[OH+]C: O, 8.600